**Enthalpies of isomers, calculated (gas phase, 298.15 K)**

**C20H30N2S2 (±1 kcal/mol)**

isomer: enthalpy above the lowest of these (kcal/mol)
C[C@H]1NCC[C@@H]2C[C@H](Sc3cccc(N(C)C)c3)[C@H]3CCCS[C@]213: 0.0
CN(c1cccc2c1SCCC2)[C@H]1CCC[C@@H]2CSCNC[C@H]2C1: 7.9

**C6H8BrNO (±0.19 kcal/mol)**

N#CCC[C@H](Br)[C@H]1CO1: 0.0
N#CCC[C@H](Br)[C@@H]1CO1: 1.2

**C7H10ClNO3 (±0.5 kcal/mol)**

C=C(C=O)N(O)[C@]1(Cl)C[C@H](C)O1: 45.8
C[C@H](CO)[C@H]1O[C@H](C#N)O[C@H]1Cl: 0.0
Nc1cc(CCO)oc1OCCl: 3.2
C=C[C@H](CCl)OC/C=C/[N+](=O)[O-]: 74.5

**C10H12N2O4 (±0.3 kcal/mol)**

O=C(O)c1onnc1/C=C/C1CCOCC1: 0.0
O=C(O)c1onnc1/C=C\C1CCOCC1: 3.7

**C5H9BO4 (±0.2 kcal/mol)**

CCC(=O)/C=C(\O)B(O)O: 0.0
CCC(=O)/C=C(/O)B(O)O: 1.9

**C14H25ClF3N5O (±0.3 kcal/mol)**

NN[C@H]1[C@]23CC[C@H]2CN[C@@H](OC(F)(F)F)CC[C@H]3CNC[C@]1(N)Cl: 5.9
NN[C@H]1[C@]23CC[C@H]2CN[C@H](OC(F)(F)F)CC[C@@H]3CNC[C@]1(N)Cl: 0.0
NN[C@H]1[C@]23CC[C@@H]2CN[C@H](OC(F)(F)F)CC[C@@H]3CNC[C@]1(N)Cl: 6.2
NN[C@H]1[C@]23CC[C@@H]2CN[C@H](OC(F)(F)F)CC[C@H]3CNC[C@]1(N)Cl: 8.7